Isomers, computed (isolated molecules, 298.15 K):

C8H10F2OS (±0.01 eV):

isomer                        enthalpy above the lowest of these (eV)
C[S@@](=O)/C=C/C=C\C=C/C(F)F  0.153
C[S@@](=O)/C=C/C=C/C=C\C(F)F  0.086
C[S@@](=O)/C=C/C=C\C=C\C(F)F  0.052
C[S@@](=O)/C=C/C=C/C=C/C(F)F  0.000

C16H15N (±0.012 eV):

isomer                                  enthalpy above the lowest of these (eV)
C(=C/[C@@H]1C[C@@H]1c1ccncc1)/c1ccccc1  0.082
C(=C\[C@@H]1C[C@@H]1c1ccncc1)/c1ccccc1  0.045
C(=C/[C@@H]1C[C@H]1c1ccncc1)/c1ccccc1   0.034
C(=C\[C@@H]1C[C@H]1c1ccncc1)/c1ccccc1   0.000

C12H14FNO (±0.03 eV):

isomer                               enthalpy above the lowest of these (eV)
O=C1C[C@@H](Cc2ccccc2)CCN1F          2.111
O=CN(Cc1ccc(F)cc1)CC1CC1             1.402
C=C(C)CC(=N)OCc1ccc(F)cc1            1.349
C=C(C)COC(=N)Cc1ccc(F)cc1            1.348
CC(C)[C@@H]1C(=O)N[C@H]1c1ccc(F)cc1  0.637
NC[C@@H]1CC[C@@H](c2ccc(F)cc2)C1=O   0.622
O=C1C[C@@H](F)CCN1Cc1ccccc1          0.083
CN[C@@H]1CCc2cc(C(=O)F)ccc2C1        0.000

C18H28O2S2 (±0.014 eV):

isomer                                                        enthalpy above the lowest of these (eV)
C1CS[C@@H]2CC[C@@]2(OC[C@@H]2CCC[C@]34CCO[C@@H]3CS[C@H]24)C1  0.344
C1CS[C@@H]2CC[C@@]2(OC[C@H]2CCC[C@]34CCO[C@H]3CS[C@@H]24)C1   0.342
C1CS[C@@H]2CC[C@@]2(OC[C@@H]2CCC[C@]34CCO[C@H]3CS[C@H]24)C1   0.000

C15H27NO3S (±0.04 eV):

isomer                                                   enthalpy above the lowest of these (eV)
CO[C@@H]1C[C@@H](C[C@H](O)/C=C\O[C@@H]2CCCCC[C@@H]2N)S1  2.527
O=S(=O)(C1CCCCC1)[C@@H]1[C@@H](CCO)[C@H]2CCNC[C@@H]21    1.772
O=S(=O)([C@@H]1CCNC1)[C@@H]1CC[C@H]2CCCOCC[C@@H]2C1      1.330
CC(=O)N(C)[C@@H]1CCC[C@@]2(C)C[C@H](CO)COCS[C@@H]12      0.975
CCS[C@@]12CCCO[C@]1(NC(C)=O)C[C@H](C(C)(C)C)O2           0.000

C13H18O (±0.01 eV):

isomer                   enthalpy above the lowest of these (eV)
COc1cccc(/C=C\CC(C)C)c1  0.082
COc1cccc(/C=C/CC(C)C)c1  0.000

C6H8N4O (±0.02 eV):

isomer                    enthalpy above the lowest of these (eV)
CN(/C=N/O)c1cnccn1        2.775
N#CCCCCC(=O)N=[N+]=[N-]   2.229
CC(=O)NNc1cccnn1          2.191
C=C(NC(C)=O)c1c[nH]nn1    1.584
CC(=O)Nc1nncc(C)n1        1.112
NCc1ccc(C(N)=O)nn1        1.089
N#CC[C@@](N)(C#N)CC(N)=O  0.622
NCc1ncc(C(N)=O)cn1        0.369
CC(=O)NCc1ncncn1          0.341
NCc1ccnc(C(N)=O)n1        0.320
CC(=O)Nc1cnc(N)cn1        0.106
CC(=O)Nc1cnc(N)nc1        0.000

C7H13N3O (±0.02 eV):

isomer                               enthalpy above the lowest of these (eV)
C#CCNC(=O)[C@@H](N)N(C)C             2.207
CC(C)[C@@H]1CO[C@@H](N=[N+]=[N-])C1  2.167
COCc1cc(N(C)C)[nH]n1                 1.916
CN(C)c1coc(N(C)C)n1                  1.382
CN(C)c1cc(CCO)n[nH]1                 1.354
CCCNC(=O)[C@@H](N)CC#N               0.000